Calculated conformers (isolated molecules, atoms numbered as in the SMILES, hydrogens last, machine-learned potential, ±0.4 kJ/mol)

NC(=O)CC[C@H](Cl)CC(=O)O

conformer: shape, energy above the lowest (kJ/mol)
1: H12-N1-C2-O3 -177°; N1-C2-C4-C5 -151°; C2-C4-C5-C6 69°; C4-C5-C6-Cl7 49°; C5-C6-C8-C9 -67°; hydrogen bond O11-H···O3 1.73 Å, 0.0
2: H12-N1-C2-O3 3°; N1-C2-C4-C5 163°; C2-C4-C5-C6 -66°; C4-C5-C6-Cl7 -62°; C5-C6-C8-C9 179°, 2.4
3: H12-N1-C2-O3 175°; N1-C2-C4-C5 -152°; C2-C4-C5-C6 79°; C4-C5-C6-Cl7 65°; C5-C6-C8-C9 -167°, 2.8
4: H12-N1-C2-O3 -176°; N1-C2-C4-C5 -180°; C2-C4-C5-C6 -179°; C4-C5-C6-Cl7 -65°; C5-C6-C8-C9 -71°, 4.5
5: H12-N1-C2-O3 -2°; N1-C2-C4-C5 169°; C2-C4-C5-C6 -66°; C4-C5-C6-Cl7 -65°; C5-C6-C8-C9 63°, 4.7

NC(=O)CC[C@H](F)Cl

1: H9-N1-C2-O3 -174°; N1-C2-C4-C5 -176°; C2-C4-C5-C6 65°; C4-C5-C6-F7 178°, 0.0
2: H9-N1-C2-O3 3°; N1-C2-C4-C5 175°; C2-C4-C5-C6 -68°; C4-C5-C6-F7 -58°, 0.6
3: H9-N1-C2-O3 176°; N1-C2-C4-C5 177°; C2-C4-C5-C6 -177°; C4-C5-C6-F7 58°, 3.8
4: H9-N1-C2-O3 10°; N1-C2-C4-C5 141°; C2-C4-C5-C6 -81°; C4-C5-C6-F7 52°, 5.9
5: H9-N1-C2-O3 179°; N1-C2-C4-C5 -151°; C2-C4-C5-C6 -172°; C4-C5-C6-F7 -60°, 6.1

N[C@H](Cl)CCC1CC1

1: H9-N1-C2-Cl3 64°; N1-C2-C4-C5 -64°; C2-C4-C5-C6 -64°; C4-C5-C6-C7 90°, 0.0
2: H9-N1-C2-Cl3 65°; N1-C2-C4-C5 -174°; C2-C4-C5-C6 176°; C4-C5-C6-C7 84°, 0.3
3: H9-N1-C2-Cl3 62°; N1-C2-C4-C5 -64°; C2-C4-C5-C6 -179°; C4-C5-C6-C7 -153°, 1.1
4: H9-N1-C2-Cl3 64°; N1-C2-C4-C5 -61°; C2-C4-C5-C6 -61°; C4-C5-C6-C7 -147°, 1.8
5: H9-N1-C2-Cl3 66°; N1-C2-C4-C5 -65°; C2-C4-C5-C6 78°; C4-C5-C6-C7 77°, 5.6

N[C@H](Cl)CCC=O

1: H8-N1-C2-Cl3 62°; N1-C2-C4-C5 180°; C2-C4-C5-C6 65°; C4-C5-C6-O7 2°, 0.0
2: H8-N1-C2-Cl3 -62°; N1-C2-C4-C5 -59°; C2-C4-C5-C6 -68°; C4-C5-C6-O7 -1°, 1.2
3: H8-N1-C2-Cl3 61°; N1-C2-C4-C5 -65°; C2-C4-C5-C6 179°; C4-C5-C6-O7 -2°, 3.8
4: H8-N1-C2-Cl3 74°; N1-C2-C4-C5 87°; C2-C4-C5-C6 -67°; C4-C5-C6-O7 4°; hydrogen bond N1-H···O7 2.02 Å, 5.3
5: H8-N1-C2-Cl3 58°; N1-C2-C4-C5 -68°; C2-C4-C5-C6 68°; C4-C5-C6-O7 -142°, 7.8

N[C@H](Cl)CCCCO

1: H9-N1-C2-Cl3 64°; N1-C2-C4-C5 56°; C2-C4-C5-C6 176°; C4-C5-C6-C7 178°; C5-C6-C7-O8 -62°, 0.0
2: H9-N1-C2-Cl3 65°; N1-C2-C4-C5 -62°; C2-C4-C5-C6 -172°; C4-C5-C6-C7 -59°; C5-C6-C7-O8 -56°, 0.3
3: H9-N1-C2-Cl3 -57°; N1-C2-C4-C5 -178°; C2-C4-C5-C6 58°; C4-C5-C6-C7 173°; C5-C6-C7-O8 63°, 1.4
4: H9-N1-C2-Cl3 64°; N1-C2-C4-C5 -59°; C2-C4-C5-C6 -61°; C4-C5-C6-C7 -177°; C5-C6-C7-O8 65°, 1.6
5: H9-N1-C2-Cl3 -59°; N1-C2-C4-C5 -63°; C2-C4-C5-C6 -173°; C4-C5-C6-C7 -65°; C5-C6-C7-O8 -178°, 3.4

N[C@H](Cl)CCCF

1: H8-N1-C2-Cl3 -58°; N1-C2-C4-C5 -174°; C2-C4-C5-C6 177°; C4-C5-C6-F7 -62°, 0.0
2: H8-N1-C2-Cl3 61°; N1-C2-C4-C5 -63°; C2-C4-C5-C6 -179°; C4-C5-C6-F7 63°, 1.4
3: H8-N1-C2-Cl3 63°; N1-C2-C4-C5 -175°; C2-C4-C5-C6 73°; C4-C5-C6-F7 -66°, 3.2
4: H8-N1-C2-Cl3 63°; N1-C2-C4-C5 -174°; C2-C4-C5-C6 176°; C4-C5-C6-F7 -179°, 3.7
5: H8-N1-C2-Cl3 -56°; N1-C2-C4-C5 -162°; C2-C4-C5-C6 -72°; C4-C5-C6-F7 -167°, 10.6